# Calculated geometry (gas phase, Å, at the energy minimum)

## CCc1cccc(NCS(C)(=O)=O)c1, C10H15NO2S

Rotational constants (GHz): 1.122, 0.347, 0.312

29
C10H15NO2S
O -0.2513 -0.1505 -3.5046
H 0.3504 -0.3503 3.4589
H -2.5888 1.4332 -1.4361
H 2.7444 -0.2538 2.9847
H -2.5646 -1.2867 -1.1271
H 3.7917 -2.0885 1.6575
C -0.3192 1.2080 -0.0267
H -0.7764 -1.2318 -0.9821
O -2.7319 -0.2498 -3.7325
C 2.5921 -0.2946 1.9055
C -1.1081 0.5183 2.1417
H 2.6680 -1.7818 0.3311
H -1.5507 -2.3061 -2.1871
H 3.3407 0.3568 1.4520
N -0.5249 1.7985 -1.2868
H -2.3499 1.4429 0.6636
C 0.9589 0.7748 0.3274
C -1.3582 1.0835 0.8980
C 2.7943 -1.7267 1.4121
H -1.8465 2.1641 -2.8622
C 0.1672 0.0851 2.4858
C -1.6188 -1.3586 -1.6567
C 1.2167 0.2185 1.5779
H 1.7654 0.8674 -0.3919
S -1.5614 -0.1184 -2.9134
H -1.9176 0.4284 2.8528
H 2.0654 -2.3958 1.8683
C -1.6902 1.4584 -2.0461
H 0.3032 1.7555 -1.8639

## C=C(C)CC(=N)CCl, C6H10ClN

Rotational constants (GHz): 2.983, 0.882, 0.803

18
C6H10ClN
C 0.5608 -1.6890 0.9822
Cl -1.5571 0.5727 -3.1512
H 0.0230 -2.3390 1.6682
H 1.8925 0.6261 0.2635
H -1.1915 -0.5808 2.7492
C 0.1554 -0.2572 1.1598
H -1.1593 1.9785 -1.3215
C -1.0369 0.9105 -1.4905
C 0.8086 0.7335 0.2270
N 1.2146 0.0135 -2.0375
C -0.7274 0.1322 2.0818
H 1.6318 -1.8027 1.1570
C 0.3938 0.5104 -1.2083
H -1.7076 0.3798 -0.8187
H 0.3769 -2.0239 -0.0395
H -0.9962 1.1735 2.1990
H 0.7723 -0.0864 -2.9525
H 0.5463 1.7484 0.5322

## CC(=O)N[C@H]1C[C@H](C(N)=O)CCC1=O, C9H14N2O3

Rotational constants (GHz): 1.005, 0.542, 0.389

28
C9H14N2O3
H -2.8404 1.5870 2.9278
O 1.6082 -2.2981 -2.1880
H 3.4767 0.1740 0.7224
H 2.4436 -1.2291 0.4176
N -0.5734 -1.9280 -1.7424
C -0.0210 0.7120 -0.8734
H 0.2130 1.7792 -0.8671
C 0.9977 -0.0278 -1.7295
H -1.0361 0.6115 -1.2523
H -1.2695 -1.3832 -1.2566
C 0.0339 0.1892 0.5682
C -3.2736 0.8788 2.2259
N -0.9886 0.7515 1.4032
C -2.2621 0.3195 1.2631
C 1.4119 0.4734 1.1190
O -2.5697 -0.4836 0.3872
H -4.0613 1.3673 1.6571
H 2.6537 1.2633 -1.3197
O 1.5757 1.1595 2.1051
C 2.5221 -0.1432 0.3093
H 3.1213 -0.3833 -1.7464
H -0.6950 1.3216 2.1798
H -0.7300 -2.9180 -1.8141
C 2.4056 0.2093 -1.1823
H -3.7219 0.0528 2.7732
H 0.9557 0.3666 -2.7482
H -0.0928 -0.8970 0.5461
C 0.7162 -1.5249 -1.8851

## CO[C@H]1C(=O)N[C@@H]1OC(F)(F)F, C5H6F3NO3

Rotational constants (GHz): 1.709, 0.569, 0.479

18
C5H6F3NO3
H -0.7634 3.2501 1.1955
O -0.5805 1.3247 0.6109
C 0.3586 0.3581 0.2816
H 0.5974 2.9492 0.0902
F -1.9684 -1.8780 -1.9990
C -0.7272 -1.4327 -2.2182
O 0.0944 -1.6770 -1.1836
O 1.7573 0.0201 2.3965
H 1.0300 0.6684 -0.5238
H -1.3435 -1.0786 0.1829
H 0.7073 2.4453 1.7959
C -0.2661 -1.0328 0.0401
F -0.2465 -2.0452 -3.2813
C 0.0368 2.5623 0.9446
C 1.0737 -0.3259 1.4758
N 0.5353 -1.5411 1.1118
F -0.8286 -0.1272 -2.4848
H 0.5334 -2.4398 1.5649